## Reaction enthalpies from bond strengths (calculated, gas phase, 298.15 K, bond dissociation enthalpies in kJ/mol, ±1.8 kJ/mol)

CCNCCl + BrBr → CBr + ClCNCBr: ΔH -18.9 kJ/mol
  broken: C-C in CCNCCl 353.8, Br-Br in BrBr 192.5
  formed: C-Br in CBr 293.5, C-Br in ClCNCBr 271.7